## Reaction enthalpies from bond strengths (calculated, gas phase, 298.15 K, bond dissociation enthalpies in kcal/mol, ±0.5 kcal/mol)

NNC1CCOCC1 + CCl (chloromethane) -> C (methane) + NNC1(Cl)CCOCC1
Broken: H-C in NNC1CCOCC1 92.3, C-Cl in CCl (chloromethane) 83.6
Formed: H-C in C (methane) 104.7, C-Cl in NNC1(Cl)CCOCC1 85.6
ΔH = 175.9 - 190.3 = -14.4 kcal/mol